**Geometry of COC(=O)/C(O)=C\C(=O)CCC#N, C8H9NO4 (calculated, isolated molecules, Å, at the energy minimum)**

22
C8H9NO4
H -0.715 -1.228 -0.673
H -2.627 -0.753 -2.346
C -0.775 0.574 2.395
O 1.662 -0.428 2.661
O 0.410 1.491 -1.819
C 1.819 -0.172 -0.915
N -3.024 1.285 -0.015
C 0.517 0.351 -1.429
C 2.132 -0.426 0.360
H 2.591 -0.316 -1.661
H -0.275 1.295 3.035
O 3.351 -0.887 0.705
H -0.285 -1.356 -2.364
O 0.059 0.288 1.252
C -0.606 -0.653 -1.591
C 1.256 -0.194 1.545
C -1.918 0.001 -2.010
H 3.353 -0.946 1.671
H -0.957 -0.341 2.952
H -1.691 0.978 1.983
H -1.741 0.698 -2.828
C -2.534 0.738 -0.907

Rotational constants (GHz): 1.188, 0.610, 0.445